## Geometry and vibrations, calculated (isolated molecules, Å, at the energy minimum)

### NCCOC(=O)NCCc1ccccc1, C11H16N2O2

Vibrational wavenumbers, cm⁻¹: 13, 45, 54, 69, 90, 109, 120, 149, 240, 248, 266, 309, 344, 378, 410, 426, 477, 492, 521, 549, 579, 628, 706, 714, 754, 777, 784, 826, 858, 878, 886, 907, 926, 947, 974, 986, 1005, 1020, 1028, 1051, 1062, 1083, 1116, 1142, 1172, 1175, 1201, 1228, 1229, 1233, 1266, 1281, 1319, 1329, 1356, 1384, 1387, 1394, 1403, 1418, 1483, 1486, 1492, 1493, 1506, 1534, 1557, 1633, 1654, 1665, 1788, 3033, 3046, 3061, 3067, 3077, 3107, 3130, 3132, 3166, 3179, 3189, 3196, 3211, 3494, 3583, 3633
Zero-point energy: 7.211 eV
Entropy at 298.15 K (vibrations below 60 cm^-1 counted as 60): 509.6 J/(mol K)
Rotational constants (GHz): 0.712, 0.601, 0.403

31
NCCOC(=O)NCCc1ccccc1 C11H16N2O2
C -1.046 2.016 0.921
H 1.890 1.097 0.844
H 3.506 -0.052 -0.630
H 3.560 -1.429 0.499
H -1.052 1.690 3.045
H -1.151 -1.055 -3.574
H 0.894 -0.686 1.994
H -1.121 2.055 -1.218
C -1.867 0.019 1.973
H -0.523 0.451 -2.916
C -2.181 -0.389 -1.797
N 0.146 -1.213 -1.947
C 2.512 0.302 1.253
H -2.638 -1.373 -1.664
H -2.902 0.220 -2.347
C -2.161 -0.513 0.720
C -0.918 -0.527 -2.650
H -2.596 -1.502 0.645
C -1.346 1.484 -0.327
C -1.303 1.284 2.076
H -0.603 2.999 0.992
H -2.071 -0.558 2.865
H -0.068 -2.074 -1.475
H 2.295 -1.137 2.688
C 2.950 -0.610 0.121
O 1.830 -1.257 -0.500
O 1.498 0.618 -1.730
C 1.180 -0.506 -1.417
H 3.409 0.773 1.663
C -1.905 0.210 -0.443
N 1.781 -0.339 2.336

### CC(=O)c1cccc(/N=C(/C=N/O)c2cccnc2)c1Br, C15H12BrN3O2

Vibrational wavenumbers, cm⁻¹: 27, 32, 37, 47, 57, 66, 98, 130, 142, 150, 155, 175, 184, 236, 253, 279, 285, 342, 359, 365, 384, 403, 451, 462, 492, 527, 541, 575, 600, 625, 636, 644, 697, 714, 730, 744, 754, 787, 815, 839, 914, 923, 950, 964, 982, 992, 999, 1010, 1020, 1038, 1042, 1046, 1056, 1111, 1135, 1140, 1145, 1190, 1217, 1256, 1263, 1276, 1303, 1308, 1346, 1369, 1393, 1439, 1445, 1453, 1475, 1482, 1490, 1516, 1608, 1614, 1626, 1637, 1664, 1667, 1744, 3057, 3139, 3156, 3157, 3177, 3180, 3186, 3190, 3202, 3212, 3214, 3829
Zero-point energy: 6.620 eV
Entropy at 298.15 K (vibrations below 60 cm^-1 counted as 60): 607.6 J/(mol K)
Rotational constants (GHz): 0.398, 0.177, 0.146

33
CC(=O)c1cccc(/N=C(/C=N/O)c2cccnc2)c1Br C15H12BrN3O2
C 1.568 1.314 -0.080
H 4.718 2.292 -3.281
C 1.190 0.871 -1.446
C -2.891 -0.553 1.065
H -1.898 -4.804 0.102
C -2.733 -4.110 0.024
C 2.084 1.144 -2.577
C -1.626 1.012 -0.251
H -2.795 -3.756 -1.001
O 3.902 1.870 -3.562
H -1.413 2.022 -0.570
H 2.447 2.628 3.376
H -3.661 -0.774 1.789
C -1.144 -1.341 -0.382
C -0.857 -0.030 -0.770
H 1.388 -0.638 0.809
C -2.636 0.750 0.663
N 0.124 0.222 -1.745
C 1.870 2.650 0.187
H 1.760 0.835 -3.565
C 1.602 0.409 0.977
N 2.168 3.114 1.400
C -2.157 -1.616 0.537
H 1.861 3.378 -0.614
H 1.973 0.208 3.087
C 2.197 2.231 2.401
N 3.209 1.713 -2.371
C 1.929 0.876 2.241
Br 0.009 -2.698 -1.019
C -2.543 -2.989 1.016
H -3.219 1.565 1.066
O -2.783 -3.154 2.193
H -3.642 -4.641 0.300

### CC(=O)c1cccc(/N=C(\C=N/O)c2cccnc2)c1Br, C15H12BrN3O2

Vibrational wavenumbers, cm⁻¹: 22, 31, 34, 39, 46, 58, 94, 110, 149, 158, 171, 188, 200, 220, 238, 267, 305, 352, 369, 395, 404, 415, 443, 490, 503, 524, 570, 577, 599, 616, 627, 646, 705, 717, 728, 746, 756, 816, 822, 845, 893, 915, 929, 943, 952, 990, 996, 998, 1015, 1039, 1042, 1046, 1052, 1091, 1116, 1132, 1144, 1192, 1219, 1264, 1279, 1294, 1310, 1315, 1331, 1368, 1376, 1394, 1446, 1452, 1474, 1482, 1490, 1519, 1608, 1615, 1625, 1638, 1666, 1698, 1743, 3057, 3140, 3157, 3176, 3179, 3182, 3187, 3201, 3203, 3214, 3216, 3832
Zero-point energy: 6.623 eV
Entropy at 298.15 K (vibrations below 60 cm^-1 counted as 60): 606.9 J/(mol K)
Rotational constants (GHz): 0.485, 0.152, 0.126

33
CC(=O)c1cccc(/N=C(\C=N/O)c2cccnc2)c1Br C15H12BrN3O2
N 1.113 2.800 -0.404
H 2.067 2.655 2.109
C 0.096 0.020 -2.148
H -0.456 0.309 -4.196
H -2.662 -0.809 -3.935
H 3.931 -1.604 3.572
N 0.628 -0.526 0.164
C -0.278 -0.504 -0.910
C -2.405 -1.203 -1.858
H 1.069 0.483 -2.241
H -0.542 2.129 0.478
O -4.150 -2.471 -2.773
C 0.490 1.896 0.246
C -1.991 -0.702 -3.095
N 3.336 1.705 3.413
C -3.785 -1.804 -1.829
H -4.781 -2.340 -0.021
C 3.489 -0.686 3.215
C -4.734 -1.489 -0.699
H -5.720 -1.342 -1.132
C -0.757 -0.086 -3.237
H -4.431 -0.615 -0.129
H 4.551 0.564 4.610
C 2.571 -0.689 2.181
C 2.036 0.530 1.760
C 1.043 0.573 0.670
Br -1.947 -1.851 0.914
O 2.417 2.392 -0.700
C 3.837 0.531 3.797
H 2.258 -1.601 1.694
C -1.531 -1.112 -0.775
C 2.455 1.690 2.410
H 2.781 3.159 -1.149

### CC(=O)c1cccc(/N=C(\C=N\O)c2cccnc2)c1Br, C15H12BrN3O2

Vibrational wavenumbers, cm⁻¹: 19, 31, 34, 44, 50, 79, 94, 131, 146, 146, 153, 168, 188, 232, 248, 261, 296, 322, 361, 370, 402, 414, 453, 465, 499, 520, 546, 564, 610, 617, 632, 658, 688, 701, 721, 738, 751, 798, 825, 834, 910, 930, 950, 958, 984, 994, 1000, 1009, 1014, 1037, 1042, 1045, 1056, 1106, 1128, 1136, 1140, 1191, 1218, 1257, 1270, 1287, 1299, 1305, 1357, 1367, 1392, 1438, 1444, 1452, 1476, 1482, 1490, 1519, 1611, 1614, 1622, 1639, 1650, 1669, 1746, 3057, 3138, 3141, 3157, 3176, 3192, 3200, 3202, 3204, 3214, 3215, 3826
Zero-point energy: 6.619 eV
Entropy at 298.15 K (vibrations below 60 cm^-1 counted as 60): 607.0 J/(mol K)
Rotational constants (GHz): 0.481, 0.149, 0.147

33
CC(=O)c1cccc(/N=C(\C=N\O)c2cccnc2)c1Br C15H12BrN3O2
H -6.029 0.188 -2.474
H 2.378 -1.841 2.534
C 1.737 -0.560 -0.089
N -0.207 0.491 -1.159
H -3.571 1.762 0.403
C 3.200 1.755 -0.543
C -2.732 -0.395 -2.059
C -5.032 0.240 -2.058
N -4.883 1.037 -0.997
C 3.840 -1.637 0.936
C 3.811 0.648 0.030
H -0.062 1.063 1.472
C -2.558 0.419 -0.942
C 1.862 1.701 -0.901
H -1.886 -0.935 -2.460
C -3.667 1.110 -0.454
C 3.255 -2.342 2.136
C -1.206 0.559 -0.356
H -4.174 -1.118 -3.484
N -1.987 0.464 1.893
O 4.960 -1.897 0.551
C -1.027 0.739 1.095
C 1.112 0.544 -0.678
H 4.036 -2.398 2.892
O -1.597 0.656 3.209
H -2.383 0.410 3.703
H 3.769 2.655 -0.722
H 1.376 2.542 -1.374
H 2.981 -3.358 1.858
C -3.993 -0.491 -2.623
C 3.084 -0.517 0.275
Br 0.736 -2.156 0.092
H 4.858 0.662 0.294

### C#CC/C=C\C=O, C6H6O

Vibrational wavenumbers, cm⁻¹: 34, 123, 149, 223, 317, 337, 424, 503, 628, 652, 663, 751, 932, 954, 997, 1008, 1025, 1136, 1230, 1266, 1321, 1399, 1450, 1478, 1683, 1743, 2181, 2964, 3045, 3119, 3165, 3192, 3464
Zero-point energy: 2.700 eV
Entropy at 298.15 K (vibrations below 60 cm^-1 counted as 60): 358.6 J/(mol K)
Rotational constants (GHz): 8.625, 1.099, 1.059

13
C#CC/C=C\C=O C6H6O
H -1.035 1.553 1.227
H 1.668 -0.814 -0.086
H 0.610 0.829 -1.717
C -0.280 1.191 1.943
H -0.813 0.925 -0.701
C -0.981 -1.901 -2.200
C 0.869 -0.125 0.162
C -0.544 -0.911 -1.672
C 0.002 0.270 -1.002
C 0.752 0.279 1.434
O -0.325 1.546 3.101
H 1.452 -0.075 2.179
H -1.373 -2.769 -2.669

### CC(=O)Nc1ccc2ccc(CN)cc2n1, C12H13N3O

Vibrational wavenumbers, cm⁻¹: 29, 37, 50, 66, 100, 128, 151, 198, 220, 270, 299, 316, 332, 371, 426, 448, 481, 510, 528, 574, 622, 637, 650, 654, 700, 736, 787, 796, 813, 818, 850, 874, 910, 938, 967, 984, 995, 1006, 1014, 1035, 1058, 1072, 1140, 1160, 1174, 1206, 1226, 1248, 1272, 1291, 1320, 1353, 1370, 1404, 1412, 1427, 1450, 1479, 1486, 1497, 1514, 1549, 1554, 1622, 1649, 1658, 1677, 1763, 3001, 3056, 3058, 3132, 3166, 3176, 3183, 3185, 3204, 3257, 3503, 3593, 3620
Zero-point energy: 6.415 eV
Entropy at 298.15 K (vibrations below 60 cm^-1 counted as 60): 506.7 J/(mol K)
Rotational constants (GHz): 1.650, 0.228, 0.203

29
CC(=O)Nc1ccc2ccc(CN)cc2n1 C12H13N3O
H 3.035 -0.724 -2.915
C 1.387 0.523 -0.210
H 1.764 -3.584 -4.553
H -0.218 -2.470 -3.590
C 2.236 -0.531 -2.214
H 0.846 -1.430 -4.529
C 0.981 -1.160 -2.422
H -3.983 0.667 3.695
H -4.040 2.433 3.633
C 0.789 -2.042 -3.626
H 1.791 -3.680 -2.930
C -0.040 -0.950 -1.531
H 0.529 2.163 2.652
C -0.738 0.855 1.481
H 2.463 1.858 1.106
C 0.136 -0.105 -0.408
C 0.470 1.536 1.779
N -0.910 0.070 0.443
H -1.005 -1.422 -1.662
C 1.521 1.358 0.922
C -2.067 1.670 3.443
N -1.878 0.961 2.284
N 1.857 -3.037 -3.708
H 3.388 0.772 -0.978
O -1.206 2.339 3.980
C 2.432 0.291 -1.137
H -3.418 1.636 5.076
H -2.651 0.425 1.925
C -3.469 1.578 3.994